# Deprotonation enthalpies of O=C(O)C(Br)Cc1ccc(F)cc1, calculated (isolated molecules, 298.15 K, machine-learned potential, ±2 kJ/mol)

| ion formed | atom | deprotonation enthalpy (kJ/mol) |
| --- | --- | --- |
| O=C([O-])C(Br)Cc1ccc(F)cc1 | O | 1385 |
| O=C(O)[C-](Br)Cc1ccc(F)cc1 | C | 1477 |